Calculated acidities (gas phase, 298.15 K, from a machine-learned potential, ±2 kJ/mol)

O=[N+]([O-])NC(=S)NCF:

| ion formed | atom | deprotonation enthalpy (kJ/mol) |
| --- | --- | --- |
| O=[N+]([O-])[N-]C(=S)NCF | N | 1338.1 |
| O=[N+]([O-])NC(=S)[N-]CF | N | 1367.7 |

OCNC(=S)NCF:

| ion formed | atom | deprotonation enthalpy (kJ/mol) |
| --- | --- | --- |
| OCNC(=S)[N-]CF | N | 1400.4 |
| OC[N-]C(=S)NCF | N | 1407.0 |
| [O-]CNC(=S)NCF | O | 1440.9 |